Calculated conformers (gas phase, atoms numbered as in the SMILES, hydrogens last, machine-learned potential, ±0.004 eV)

**COC(=O)NCc1ccn(/C=C/[C@H]2CC[C@H]2C=O)n1**

{"conformer": "1", "shape": "C1-O2-C3-O4 -1°; O2-C3-N5-C6 168°; C3-N5-C6-C7 -79°; N5-C6-C7-C8 73°; C9-N10-C11-C12 -179°", "delta_e_ev": 0.000}
{"conformer": "2", "shape": "C1-O2-C3-O4 0°; O2-C3-N5-C6 -170°; C3-N5-C6-C7 79°; N5-C6-C7-C8 -71°; C9-N10-C11-C12 -4°", "delta_e_ev": 0.024}
{"conformer": "3", "shape": "C1-O2-C3-O4 0°; O2-C3-N5-C6 178°; C3-N5-C6-C7 -180°; N5-C6-C7-C8 -177°; C9-N10-C11-C12 -179°", "delta_e_ev": 0.082}
{"conformer": "4", "shape": "C1-O2-C3-O4 -1°; O2-C3-N5-C6 169°; C3-N5-C6-C7 -78°; N5-C6-C7-C8 75°; C9-N10-C11-C12 11°", "delta_e_ev": 0.088}
{"conformer": "5", "shape": "C1-O2-C3-O4 -2°; O2-C3-N5-C6 -158°; C3-N5-C6-C7 70°; N5-C6-C7-C8 -175°; C9-N10-C11-C12 -179°", "delta_e_ev": 0.114}

**COC(=O)NCc1ccn(/C=C\[C@H]2CC[C@H]2C=O)n1**

{"conformer": "1", "shape": "C1-O2-C3-O4 1°; O2-C3-N5-C6 -169°; C3-N5-C6-C7 80°; N5-C6-C7-C8 -76°; C9-N10-C11-C12 175°; hydrogen bond N5-H···O18 2.17 Å", "delta_e_ev": 0.000}
{"conformer": "2", "shape": "C1-O2-C3-O4 0°; O2-C3-N5-C6 -170°; C3-N5-C6-C7 79°; N5-C6-C7-C8 -71°; C9-N10-C11-C12 -167°", "delta_e_ev": 0.089}
{"conformer": "3", "shape": "C1-O2-C3-O4 1°; O2-C3-N5-C6 -170°; C3-N5-C6-C7 78°; N5-C6-C7-C8 -71°; C9-N10-C11-C12 25°", "delta_e_ev": 0.129}
{"conformer": "4", "shape": "C1-O2-C3-O4 -1°; O2-C3-N5-C6 168°; C3-N5-C6-C7 -79°; N5-C6-C7-C8 71°; C9-N10-C11-C12 172°", "delta_e_ev": 0.153}
{"conformer": "5", "shape": "C1-O2-C3-O4 -3°; O2-C3-N5-C6 -10°; C3-N5-C6-C7 -58°; N5-C6-C7-C8 -43°; C9-N10-C11-C12 -177°", "delta_e_ev": 0.160}

**N[C@H](C(=O)NCC(=O)O)c1ccccc1**

{"conformer": "1", "shape": "H16-N1-C2-C3 -70°; N1-C2-C3-O4 152°; C2-C3-N5-C6 168°; C3-N5-C6-C7 -81°; N5-C6-C7-O8 -5°", "delta_e_ev": 0.000}
{"conformer": "2", "shape": "H16-N1-C2-C3 -39°; N1-C2-C3-O4 34°; C2-C3-N5-C6 -179°; C3-N5-C6-C7 -173°; N5-C6-C7-O8 0°", "delta_e_ev": 0.018}
{"conformer": "3", "shape": "H16-N1-C2-C3 153°; N1-C2-C3-O4 -32°; C2-C3-N5-C6 173°; C3-N5-C6-C7 -177°; N5-C6-C7-O8 1°", "delta_e_ev": 0.052}
{"conformer": "4", "shape": "H16-N1-C2-C3 -158°; N1-C2-C3-O4 -171°; C2-C3-N5-C6 178°; C3-N5-C6-C7 170°; N5-C6-C7-O8 3°", "delta_e_ev": 0.068}

**Cc1ccc(C(=O)/C=C\[C@H](O)c2cccs2)cc1**

{"conformer": "1", "shape": "C4-C5-C6-O7 -168°; C5-C6-C8-C9 -153°; C8-C9-C10-O11 -79°; C9-C10-O11-H27 69°; C9-C10-C12-C13 118°; hydrogen bond O11-H···O7 1.98 Å", "delta_e_ev": 0.000}
{"conformer": "2", "shape": "C4-C5-C6-O7 -11°; C5-C6-C8-C9 144°; C8-C9-C10-O11 71°; C9-C10-O11-H27 -61°; C9-C10-C12-C13 153°; hydrogen bond O11-H···O7 1.90 Å", "delta_e_ev": 0.016}
{"conformer": "3", "shape": "C4-C5-C6-O7 164°; C5-C6-C8-C9 160°; C8-C9-C10-O11 -143°; C9-C10-O11-H27 -173°; C9-C10-C12-C13 -100°", "delta_e_ev": 0.026}
{"conformer": "4", "shape": "C4-C5-C6-O7 -15°; C5-C6-C8-C9 161°; C8-C9-C10-O11 -143°; C9-C10-O11-H27 -173°; C9-C10-C12-C13 -102°", "delta_e_ev": 0.026}